Calculated bond strengths (gas phase, 298.15 K, ±0.03 eV):

NCOC(=O)c1cccc(C(=O)O)c1:

{"bond": "C-N", "radicals_formed": "[NH2] + [CH2]OC(=O)c1cccc(C(=O)O)c1", "bond_dissociation_enthalpy_ev": 3.931}
{"bond": "C-O", "radicals_formed": "[CH2]N + [O]C(=O)c1cccc(C(=O)O)c1", "bond_dissociation_enthalpy_ev": 3.818}
{"bond": "C-O", "radicals_formed": "NC[O] + O=[C]c1cccc(C(=O)O)c1", "bond_dissociation_enthalpy_ev": 4.348}
{"bond": "C-C", "radicals_formed": "NCO[C]=O + O=C(O)c1c[c]ccc1", "bond_dissociation_enthalpy_ev": 4.614}
{"bond": "C-C", "radicals_formed": "NCOC(=O)c1c[c]ccc1 + O=[C]O", "bond_dissociation_enthalpy_ev": 4.569}
{"bond": "C-O", "radicals_formed": "NCOC(=O)c1cccc([C]=O)c1 + [OH]", "bond_dissociation_enthalpy_ev": 4.701}
{"bond": "N-H", "radicals_formed": "[NH]COC(=O)c1cccc(C(=O)O)c1 + [H]", "bond_dissociation_enthalpy_ev": 4.510}
{"bond": "C-H", "radicals_formed": "N[CH]OC(=O)c1cccc(C(=O)O)c1 + [H]", "bond_dissociation_enthalpy_ev": 4.210}
{"bond": "C-H", "radicals_formed": "NCOC(=O)c1[c]ccc(C(=O)O)c1 + [H]", "bond_dissociation_enthalpy_ev": 4.932}
{"bond": "C-H", "radicals_formed": "NCOC(=O)c1c[c]cc(C(=O)O)c1 + [H]", "bond_dissociation_enthalpy_ev": 4.915}
{"bond": "C-H", "radicals_formed": "NCOC(=O)c1cc[c]c(C(=O)O)c1 + [H]", "bond_dissociation_enthalpy_ev": 4.944}
{"bond": "O-H", "radicals_formed": "NCOC(=O)c1cccc(C([O])=O)c1 + [H]", "bond_dissociation_enthalpy_ev": 4.702}
{"bond": "C-H", "radicals_formed": "NCOC(=O)c1[c]c(C(=O)O)ccc1 + [H]", "bond_dissociation_enthalpy_ev": 4.980}

COc1ccc(F)o1:

{"bond": "C-O", "radicals_formed": "[CH3] + [O]c1ccc(F)o1", "bond_dissociation_enthalpy_ev": 1.844}
{"bond": "C-O", "radicals_formed": "C[O] + Fc1cc[c]o1", "bond_dissociation_enthalpy_ev": 4.726}
{"bond": "C-F", "radicals_formed": "COc1cc[c]o1 + [F]", "bond_dissociation_enthalpy_ev": 5.653}
{"bond": "C-H", "radicals_formed": "[CH2]Oc1ccc(F)o1 + [H]", "bond_dissociation_enthalpy_ev": 4.297}
{"bond": "C-H", "radicals_formed": "COc1[c]cc(F)o1 + [H]", "bond_dissociation_enthalpy_ev": 5.249}
{"bond": "C-H", "radicals_formed": "COc1c[c]c(F)o1 + [H]", "bond_dissociation_enthalpy_ev": 5.274}

C#Cc1c[nH]c2cc(S(C)(=O)=O)ccc12:

{"bond": "C-C", "radicals_formed": "[C]#C + CS(=O)(=O)c1ccc2[c]c[nH]c2c1", "bond_dissociation_enthalpy_ev": 6.425}
{"bond": "C-S", "radicals_formed": "C#Cc1c[nH]c2c[c]ccc12 + C[S](=O)=O", "bond_dissociation_enthalpy_ev": 3.667}
{"bond": "C-S", "radicals_formed": "C#Cc1c[nH]c2cc([S](=O)=O)ccc12 + [CH3]", "bond_dissociation_enthalpy_ev": 3.106}
{"bond": "C-H", "radicals_formed": "[C]#Cc1c[nH]c2cc(S(C)(=O)=O)ccc12 + [H]", "bond_dissociation_enthalpy_ev": 5.481}
{"bond": "C-H", "radicals_formed": "C#Cc1[c][nH]c2cc(S(C)(=O)=O)ccc12 + [H]", "bond_dissociation_enthalpy_ev": 5.219}
{"bond": "N-H", "radicals_formed": "C#CC1=C[N]c2cc(S(C)(=O)=O)ccc21 + [H]", "bond_dissociation_enthalpy_ev": 3.935}
{"bond": "C-H", "radicals_formed": "C#Cc1c[nH]c2[c]c(S(C)(=O)=O)ccc12 + [H]", "bond_dissociation_enthalpy_ev": 5.019}
{"bond": "C-H", "radicals_formed": "C#Cc1c[nH]c2cc(S([CH2])(=O)=O)ccc12 + [H]", "bond_dissociation_enthalpy_ev": 4.512}
{"bond": "C-H", "radicals_formed": "C#Cc1c[nH]c2cc(S(C)(=O)=O)[c]cc12 + [H]", "bond_dissociation_enthalpy_ev": 4.972}
{"bond": "C-H", "radicals_formed": "C#Cc1c[nH]c2cc(S(C)(=O)=O)c[c]c12 + [H]", "bond_dissociation_enthalpy_ev": 4.968}

C=CC(=O)NC(=O)CC(C)(OC)c1cc[nH]n1:

{"bond": "C-C", "radicals_formed": "[CH]=C + COC(C)(CC(=O)N[C]=O)c1cc[nH]n1", "bond_dissociation_enthalpy_ev": 4.299}
{"bond": "C-N", "radicals_formed": "C=C[C]=O + COC(C)(CC([NH])=O)c1cc[nH]n1", "bond_dissociation_enthalpy_ev": 4.389}
{"bond": "C-N", "radicals_formed": "C=CC([NH])=O + COC(C)(C[C]=O)c1cc[nH]n1", "bond_dissociation_enthalpy_ev": 4.379}
{"bond": "C-C", "radicals_formed": "C=CC(=O)N[C]=O + [CH2]C(C)(OC)c1cc[nH]n1", "bond_dissociation_enthalpy_ev": 3.933}
{"bond": "C-C", "radicals_formed": "[CH2]C(=O)NC(=O)C=C + CO[C](C)c1cc[nH]n1", "bond_dissociation_enthalpy_ev": 3.225}
{"bond": "C-C", "radicals_formed": "C=CC(=O)NC(=O)C[C](OC)c1cc[nH]n1 + [CH3]", "bond_dissociation_enthalpy_ev": 3.287}
{"bond": "C-O", "radicals_formed": "C=CC(=O)NC(=O)C[C](C)c1cc[nH]n1 + C[O]", "bond_dissociation_enthalpy_ev": 3.183}
{"bond": "C-O", "radicals_formed": "C=CC(=O)NC(=O)CC(C)([O])c1cc[nH]n1 + [CH3]", "bond_dissociation_enthalpy_ev": 3.654}
{"bond": "C-C", "radicals_formed": "C=CC(=O)NC(=O)C[C](C)OC + [c]1cc[nH]n1", "bond_dissociation_enthalpy_ev": 4.553}
{"bond": "C-H", "radicals_formed": "[CH]=CC(=O)NC(=O)CC(C)(OC)c1cc[nH]n1 + [H]", "bond_dissociation_enthalpy_ev": 4.909}
{"bond": "C-H", "radicals_formed": "C=[C]C(=O)NC(=O)CC(C)(OC)c1cc[nH]n1 + [H]", "bond_dissociation_enthalpy_ev": 4.798}
{"bond": "N-H", "radicals_formed": "C=CC(=O)[N]C(=O)CC(C)(OC)c1cc[nH]n1 + [H]", "bond_dissociation_enthalpy_ev": 5.030}
{"bond": "C-H", "radicals_formed": "C=CC(=O)NC(=O)[CH]C(C)(OC)c1cc[nH]n1 + [H]", "bond_dissociation_enthalpy_ev": 4.197}
{"bond": "C-H", "radicals_formed": "[CH2]C(CC(=O)NC(=O)C=C)(OC)c1cc[nH]n1 + [H]", "bond_dissociation_enthalpy_ev": 4.440}
{"bond": "C-H", "radicals_formed": "[CH2]OC(C)(CC(=O)NC(=O)C=C)c1cc[nH]n1 + [H]", "bond_dissociation_enthalpy_ev": 4.204}
{"bond": "C-H", "radicals_formed": "C=CC(=O)NC(=O)CC(C)(OC)c1[c]c[nH]n1 + [H]", "bond_dissociation_enthalpy_ev": 5.261}
{"bond": "C-H", "radicals_formed": "C=CC(=O)NC(=O)CC(C)(OC)c1c[c][nH]n1 + [H]", "bond_dissociation_enthalpy_ev": 5.195}
{"bond": "N-H", "radicals_formed": "C=CC(=O)NC(=O)CC(C)(OC)C1=N[N]C=C1 + [H]", "bond_dissociation_enthalpy_ev": 4.684}